Isomers, calculated (isolated molecules, 298.15 K)

**C10H21N3O (±0.01 eV)**

isomer                          ΔH relative to the lowest isomer listed (eV)
C1CCN[C@@H](OC[C@H]2CNCN2)CC1   0.000
C1CCN[C@@H](OC[C@@H]2CNCN2)CC1  0.016

**C11H9F2NO2 (±0.011 eV)**

isomer                                ΔH relative to the lowest isomer listed (eV)
O=[N+]([O-])c1ccc(/C=C/C=C/C(F)F)cc1  0.000
O=[N+]([O-])c1ccc(/C=C\C=C\C(F)F)cc1  0.109
O=[N+]([O-])c1ccc(/C=C\C=C/C(F)F)cc1  0.202
O=[N+]([O-])c1ccc(/C=C/C=C\C(F)F)cc1  0.092

**C11H11NO2 (±0.01 eV)**

isomer                    ΔH relative to the lowest isomer listed (eV)
O=C(O)C/N=C\C=C\c1ccccc1  0.065
O=C(O)C/N=C/C=C\c1ccccc1  0.129
O=C(O)C/N=C\C=C/c1ccccc1  0.200
O=C(O)C/N=C/C=C/c1ccccc1  0.000

**C9H9FO (±0.009 eV)**

isomer                     ΔH relative to the lowest isomer listed (eV)
F[C@@H]1C[C@H]1Oc1ccccc1   0.000
F[C@@H]1C[C@@H]1Oc1ccccc1  0.114

**C6H9NO4 (±0.009 eV)**

isomer                               ΔH relative to the lowest isomer listed (eV)
C#CC[C@@H](O)[C@H](O)C[N+](=O)[O-]   0.052
C#CC[C@@H](O)[C@@H](O)C[N+](=O)[O-]  0.000

**C12H8F3N3O (±0.04 eV)**

isomer                              ΔH relative to the lowest isomer listed (eV)
C#Cc1ccc2cc(OC(F)(F)F)nnc2c1CN      3.153
O=C(Nc1ccnnc1C(F)(F)F)c1ccccc1      1.218
O=C(Nc1cccc(C(F)(F)F)c1)c1ccncn1    0.000
O=C(Nc1ccccc1)c1cnnc(C(F)(F)F)c1    1.375
Oc1ccc(C(F)(F)F)c(/C=C/c2cnncn2)c1  2.082

**C16H21N3O3 (±0.014 eV)**

isomer                                       ΔH relative to the lowest isomer listed (eV)
CNc1c[nH]c(O)c1[C@@H](/C=N\O)CCc1cccc(CO)c1  0.185
CNc1c[nH]c(O)c1[C@@H](/C=N/O)CCc1cccc(CO)c1  0.000

**C14H22N4O4S2 (±0.015 eV)**

isomer                                                ΔH relative to the lowest isomer listed (eV)
C[C@@](CC(=O)C1CCC1)(O[C@@H]1CCCN1)S(=O)(=O)Nc1ncns1  0.000
C[C@@](CC(=O)C1CCC1)(O[C@H]1CCCN1)S(=O)(=O)Nc1ncns1   0.015